Calculated heats of reaction (isolated molecules, 298.15 K, ±3 kJ/mol)

reaction	reaction enthalpy (kJ/mol)	ΔG (kJ/mol)
CN(C)CC(=O)CN[N+](=O)[O-] + chlorine (ClCl) → CN(C)CC(=O)C(Cl)N[N+](=O)[O-] + hydrogen chloride (Cl)	-113.9	-111.2
CN(C)CC(=O)CN[N+](=O)[O-] + chlorine (ClCl) → CN(CCl)CC(=O)CN[N+](=O)[O-] + hydrogen chloride (Cl)	-133.3	-131.8
CN(C)CC(=O)CON=O + methylamine (CN) → CN=C(CON=O)CN(C)C + water (O)	-1.1	2.6
CN(C)CC(=O)CON=O + methane (C) → CCON=O + CN(C)CC=O	29.5	17.4
CN(C)CC(=O)CS(C)(=O)=O + methane (C) → CCN(C)C + CS(=O)(=O)CC=O	48.7	36.9
CN(C)CC(=O)CS(C)(=O)=O + chlorine (ClCl) → CN(CCl)CC(=O)CS(C)(=O)=O + hydrogen chloride (Cl)	-139.6	-136.6
CN(C)CC(=O)C[N+](=O)[O-] + hydroxylamine (NO) → CN(C)CC(C[N+](=O)[O-])=NO + water (O)	-51.6	-45.5
CN(C)CC(=O)C[N+](=O)[O-] + hydrogen ([H][H]) → CN(C)CC(O)C[N+](=O)[O-]	-81.0	-43.6
COC(=O)CC(=O)CC(F)F + methylamine (CN) → CN=C(CC(=O)OC)CC(F)F + water (O)	-8.6	-1.1
COC(=O)CC(=O)CC(F)F + methane (C) → CCC(F)F + COC(=O)CC=O	33.0	21.7
COC(=O)CC(=O)CC(N)=O + hydrogen cyanide (C#N) → COC(=O)CC(O)(C#N)CC(N)=O	-58.2	-8.2
COC(=O)CC(=O)CC(N)=O + chlorine (ClCl) → NC(=O)CC(=O)CC(=O)OCCl + hydrogen chloride (Cl)	-114.9	-111.2
COC(=O)CC(=O)CC=O + methane (C) → CCC(=O)CC=O + methyl formate (COC=O)	32.4	22.2
COC(=O)CC(=O)CC=O + hydroxylamine (NO) → COC(=O)CC(CC=O)=NO + water (O)	-52.0	-43.7
COC(=O)CC(=O)CC=[N+]=[N-] + methanol (CO) → COC(=O)CC(O)(CC=[N+]=[N-])OC	-53.0	3.5
COC(=O)CC(=O)CC=[N+]=[N-] + hydrogen cyanide (C#N) → COC(=O)CC(O)(C#N)CC=[N+]=[N-]	-57.9	-9.3